# Electron affinities of radicals (calculated, gas phase, 298.15 K, ±0.4 kcal/mol)

radical: anion; electron affinity (kcal/mol)
CO[N]C(N)=S: CO[N-]C(N)=S; 55.8
CONC([NH])=S: CONC([NH-])=S; 69.1